# Geometry (calculated, isolated molecules, Å, at the energy minimum)

## C=C[C@H](S/C=C/C=O)C1CC1, C9H12OS

Rotational constants (GHz): 2.029, 0.410, 0.358

23
C=C[C@H](S/C=C/C=O)C1CC1 C9H12OS
H 0.1486 0.8571 -4.0842
C 0.4300 0.2583 3.3613
C -0.0184 0.1608 -0.6835
O 0.2980 -0.6516 5.5428
H 0.6466 -0.6582 -3.2072
C 0.2097 1.0543 -1.8740
C -1.7832 -1.5883 -0.5268
C 1.5978 1.1930 -2.4267
H 1.8979 2.1563 -2.8080
C 0.1446 0.0303 2.0676
C 0.5579 0.4182 -3.1880
H 0.9008 1.1684 3.7083
H 0.6558 -0.6963 -0.7410
H -2.1873 0.4736 -0.5604
S 0.4629 1.1463 0.7858
H -0.3823 -1.6682 3.9404
C -1.4321 -0.3040 -0.5846
H -0.3381 -0.8986 1.7803
H -0.4226 1.9320 -1.9070
H -1.0383 -2.3737 -0.5457
H -2.8197 -1.8866 -0.4685
C 0.0917 -0.7572 4.3525
H 2.3797 0.6342 -1.9333

## C=C[C@H](S/C=C\C=O)C1CC1, C9H12OS

Rotational constants (GHz): 1.779, 0.456, 0.378

23
C=C[C@H](S/C=C\C=O)C1CC1 C9H12OS
C -0.2941 0.5401 -0.2174
C -0.7100 0.4997 -2.7745
H -0.1684 0.5893 -3.7029
C -0.2149 1.5233 0.9008
H -2.3339 1.5835 -1.7100
H -2.0331 1.0214 1.8401
O 2.8033 -4.3086 1.6669
H 0.7497 1.7702 -1.6992
C 0.7566 -1.3784 1.4515
H 0.0620 -0.8117 2.0607
C 2.2705 -3.3193 1.2077
S 1.0593 -0.6950 -0.1193
H 0.6671 2.1541 0.9163
C -1.3978 1.7219 -2.2310
C -1.1502 1.6478 1.8419
H 2.4772 -3.0042 0.1696
H 1.0912 -2.8049 2.9599
C -0.1586 1.1970 -1.5658
H -1.3191 2.6416 -2.7893
H -1.2396 -0.0047 -0.1745
H -1.1838 -0.4575 -2.6135
H -1.0625 2.3828 2.6284
C 1.3292 -2.4884 1.9536

## N#CC(=O)CCC(=O)Br, C5H4BrNO2

Rotational constants (GHz): 4.104, 0.421, 0.420

13
N#CC(=O)CCC(=O)Br C5H4BrNO2
O -2.1518 -0.2474 0.4048
C 1.5428 0.7979 2.0603
Br -2.8848 0.0573 -2.2333
H -0.0081 0.4280 -1.7506
O 0.2552 1.8577 0.4327
C -0.2798 -0.4029 -1.1017
C 0.7428 0.8273 0.8185
C 0.6297 -0.4940 0.1076
H 0.2760 -1.2358 0.8253
H -0.2300 -1.3107 -1.7029
C -1.7166 -0.2170 -0.6944
H 1.6374 -0.7975 -0.1856
N 2.1872 0.7371 3.0193

## CN(Cc1ccc(N)cc1)C(=O)CCCO, C12H18N2O2

Rotational constants (GHz): 0.946, 0.287, 0.244

34
CN(Cc1ccc(N)cc1)C(=O)CCCO C12H18N2O2
H 0.7279 2.1449 -2.1929
H -0.0897 -0.9868 0.6321
C -2.8568 0.9275 0.9558
C 2.5857 0.7900 -1.1628
H -0.5327 0.9284 -1.8970
C 3.5176 -1.5171 -0.6670
H 4.4270 -2.0395 -0.3549
C -1.1354 -0.7158 0.7154
H 4.2608 0.3511 0.1010
C 1.7129 1.0627 0.0526
C -1.5034 0.6232 0.8625
C -2.0945 -1.7152 0.6677
H -4.8739 0.1904 0.9859
O 2.4568 -1.7874 0.2326
H -1.7895 -2.7470 0.5478
H 1.9947 0.2784 -1.9250
O 2.1047 0.8064 1.1899
H -0.7938 2.6150 -1.4452
H 2.8790 1.7535 -1.5866
C -0.4541 1.7052 0.9248
N -4.4200 -2.4087 0.6622
H -4.0970 -3.3209 0.9389
H -5.2971 -2.1856 1.1020
H 4.5615 0.0783 -1.6099
H -0.9333 2.6851 0.8866
C -3.4536 -1.4049 0.7720
C -3.8254 -0.0694 0.9158
H 2.4835 -1.1094 0.9192
C 3.8188 -0.0337 -0.8181
N 0.4945 1.6103 -0.1767
H 0.1245 1.6385 1.8425
H -3.1659 1.9599 1.0643
C -0.0476 1.8247 -1.5051
H 3.2138 -1.9320 -1.6301

## COC1=C[C@H](c2ccc(N)cc2)C1, C11H13NO

Rotational constants (GHz): 2.442, 0.352, 0.328

26
COC1=C[C@H](c2ccc(N)cc2)C1 C11H13NO
H -2.1323 -0.7621 -0.0359
H -0.8871 1.4049 1.6740
H 2.4534 -1.5164 3.0782
H 0.3624 -0.5578 -1.2861
H 3.5414 -3.5524 0.3205
C -2.1775 0.2882 0.2483
C 1.9903 -1.3162 2.1202
C -0.7932 0.8724 0.7260
O -2.9165 1.4806 -1.8715
H 0.6141 0.1098 2.9239
C 0.8118 -0.7706 -0.3241
C -2.0463 1.2680 -0.8768
C 0.3443 -0.1043 0.8098
C -2.4981 2.5119 -2.7545
H -0.1931 2.5323 -0.8784
C 0.9536 -0.3944 2.0276
H -3.2576 2.5944 -3.5238
H -2.4055 3.4560 -2.2159
C -0.8625 1.7771 -0.4962
C 1.8428 -1.6947 -0.2438
H -1.5367 2.2594 -3.2044
N 3.5299 -2.8646 1.0554
C 2.4455 -1.9812 0.9834
H 2.1924 -2.1949 -1.1383
H -3.0130 0.4567 0.9270
H 3.6375 -3.3024 1.9555

## c1nnc2ccc3c(c2n1)CCCC3, C11H11N3

Rotational constants (GHz): 1.563, 0.540, 0.408

25
c1nnc2ccc3c(c2n1)CCCC3 C11H11N3
N 0.7963 0.5212 3.5894
H -0.5698 -2.8959 0.9987
C 1.1180 2.5184 2.5296
C 0.0570 0.2756 -0.0407
C -0.2992 -0.9011 -2.6128
H 0.7834 -0.9631 -2.7521
C 0.4399 0.0166 2.3814
C -0.6974 0.5552 -2.4228
C 0.0685 -1.3475 2.3010
H 0.0830 -1.9423 3.2026
H -0.3332 2.1401 -0.9854
H -0.2757 -2.7141 -1.4267
H 1.1071 1.3435 -1.5468
C 0.0679 1.1645 -1.2562
C -0.2871 -1.8547 1.0871
C -0.2936 -1.0550 -0.0944
N 0.7909 2.1222 1.3214
C -0.7028 -1.7104 -1.3889
H -1.7895 -1.8408 -1.3796
N 1.1366 1.7765 3.6676
H 1.4092 3.5507 2.6634
H -0.7634 -1.3222 -3.5043
H -1.7714 0.6100 -2.2254
C 0.4338 0.8209 1.2217
H -0.5085 1.1318 -3.3279